# Conformers of C[Si](C)(C)[C@H]1O[C@@H](NN)CS1 (calculated, gas phase, atoms numbered as in the SMILES, hydrogens last, from a machine-learned potential, ±0.1 kcal/mol)

conformer	shape	relative energy (kcal/mol)
1	C1-Si2-C5-O6 -53°; O6-C7-N8-N9 -58°; C7-N8-N9-H24 31°	0.00
2	C1-Si2-C5-O6 69°; O6-C7-N8-N9 52°; C7-N8-N9-H24 -27°	0.36
3	C1-Si2-C5-O6 -173°; O6-C7-N8-N9 -67°; C7-N8-N9-H24 -161°	0.47
4	C1-Si2-C5-O6 -53°; O6-C7-N8-N9 59°; C7-N8-N9-H24 161°	0.99
5	C1-Si2-C5-O6 -174°; O6-C7-N8-N9 -75°; C7-N8-N9-H24 82°	3.26